Computed proton affinities (gas phase, 298.15 K, ±0.02 eV):

OCC1(F)CSCC1NNC=NO:

| ion formed | atom | proton affinity (eV) |
| --- | --- | --- |
| OCC1(F)CSCC1NNC=[NH+]O | N | 9.786 |
| OCC1(F)CSCC1[NH2+]NC=NO | N | 9.558 |
| OCC1(F)C[SH+]CC1NNC=NO | S | 8.746 |

OCC12CCCSC1CCCS2:

| ion formed | atom | proton affinity (eV) |
| --- | --- | --- |
| OCC12CCCSC1CCC[SH+]2 | S | 9.065 |
| OCC12CCC[SH+]C1CCCS2 | S | 9.064 |

OCC1CC(B(O)O)C1:

| ion formed | atom | proton affinity (eV) |
| --- | --- | --- |
| OB(O)C1CC(C[OH2+])C1 | O | 9.029 |

OCC1CC(F)CCN1:

| ion formed | atom | proton affinity (eV) |
| --- | --- | --- |
| OCC1CC(F)CC[NH2+]1 | N | 9.921 |

OCC1CC(NCSc2nnns2)CCO1:

| ion formed | atom | proton affinity (eV) |
| --- | --- | --- |
| OCC1CC([NH2+]CSc2nnns2)CCO1 | N | 9.671 |
| OCC1CC(NCSc2[nH+]nns2)CCO1 | N | 9.279 |

OCC1CC2CC2C1:

| ion formed | atom | proton affinity (eV) |
| --- | --- | --- |
| [OH2+]CC1CC2CC2C1 | O | 8.231 |

OCC1CC2CCCC12:

| ion formed | atom | proton affinity (eV) |
| --- | --- | --- |
| [OH2+]CC1CC2CCCC12 | O | 8.305 |

OCC1CC2CCNC2N1:

| ion formed | atom | proton affinity (eV) |
| --- | --- | --- |
| OCC1CC2CC[NH2+]C2N1 | N | 10.337 |
| OCC1CC2CCNC2[NH2+]1 | N | 10.215 |